# Enthalpies of homolysis (calculated, gas phase, 298.15 K, machine-learned potential, ±2 kJ/mol)

## FC(F)(F)c1c[nH]c(C2CC2)n1

| bond | radicals formed | enthalpy of homolysis (kJ/mol) |
| --- | --- | --- |
| N-H | FC(F)(F)C1=C[N]C(C2CC2)=N1 + [H] | 394 |
| C-H | FC(F)(F)c1c[nH]c([C]2CC2)n1 + [H] | 422 |
| C-H | FC(F)(F)c1c[nH]c(C2[CH]C2)n1 + [H] | 456 |
| C-C | F[C](F)F + [c]1c[nH]c(C2CC2)n1 | 486 |
| C-C | FC(F)(F)c1c[nH][c]n1 + [CH]1CC1 | 507 |
| C-H | FC(F)(F)c1[c][nH]c(C2CC2)n1 + [H] | 509 |
| C-F | [F] + F[C](F)c1c[nH]c(C2CC2)n1 | 517 |

## CCC1CCOCC1

| bond | radicals formed | enthalpy of homolysis (kJ/mol) |
| --- | --- | --- |
| C-C | [CH2]C + [CH]1CCOCC1 | 368 |
| C-C | [CH3] + [CH2]C1CCOCC1 | 374 |
| C-H | CCC1C[CH]OCC1 + [H] | 401 |
| C-H | CC[C]1CCOCC1 + [H] | 408 |
| C-H | C[CH]C1CCOCC1 + [H] | 413 |
| C-H | CCC1[CH]COCC1 + [H] | 420 |
| C-H | [CH2]CC1CCOCC1 + [H] | 424 |